**Electron affinities of radicals (computed, gas phase, 298.15 K, machine-learned potential, ±0.6 kcal/mol)**

{"radical": "COc1cc(N([NH])P(C)C)ccn1", "anion": "COc1cc(N([NH-])P(C)C)ccn1", "electron_affinity_kcal_per_mol": 29.2}